**Enthalpies of isomers of C13H22O2Si, computed (gas phase, 298.15 K, machine-learned potential, ±0.7 kcal/mol)**

isomer: ΔH relative to the lowest isomer listed (kcal/mol)
Cc1ccc(C[C@@H](O)[C@@H](O)[Si](C)(C)C)cc1: 0.0
COc1ccc([C@@H](CO)C[Si](C)(C)C)cc1: 8.6